# Conformers, calculated (gas phase, atoms numbered as in the SMILES, hydrogens last, ±0.4 kJ/mol)

## CC(C)c1cc(-c2ccc(N)cc2)n[nH]1

conformer,shape,relative energy (kJ/mol)
1,C1-C2-C4-C5 32°; C5-C6-C7-C8 -180°; C9-C10-N11-H26 27°,0.0
2,C1-C2-C4-C5 -118°; C5-C6-C7-C8 175°; C9-C10-N11-H26 28°,1.0
3,C1-C2-C4-C5 137°; C5-C6-C7-C8 -1°; C9-C10-N11-H26 -156°,1.2

## C#CC/C=C/[C@@H](OC=C)P(C)C

conformer,shape,relative energy (kJ/mol)
1,C2-C3-C4-C5 0°; C4-C5-C6-O7 -10°; C5-C6-O7-C8 -82°; C6-O7-C8-C9 7°; C5-C6-P10-C11 -176°,0.0
2,C2-C3-C4-C5 0°; C4-C5-C6-O7 -4°; C5-C6-O7-C8 -132°; C6-O7-C8-C9 -5°; C5-C6-P10-C11 -171°,7.7
3,C2-C3-C4-C5 -3°; C4-C5-C6-O7 137°; C5-C6-O7-C8 -155°; C6-O7-C8-C9 -3°; C5-C6-P10-C11 64°,9.7
4,C2-C3-C4-C5 2°; C4-C5-C6-O7 -13°; C5-C6-O7-C8 -75°; C6-O7-C8-C9 174°; C5-C6-P10-C11 47°,9.8
5,C2-C3-C4-C5 124°; C4-C5-C6-O7 127°; C5-C6-O7-C8 -70°; C6-O7-C8-C9 -174°; C5-C6-P10-C11 -173°,11.2

## C#CC/C=C\[C@@H](OC=C)P(C)C

conformer,shape,relative energy (kJ/mol)
1,C2-C3-C4-C5 120°; C4-C5-C6-O7 -24°; C5-C6-O7-C8 -76°; C6-O7-C8-C9 5°; C5-C6-P10-C11 -177°,0.0
2,C2-C3-C4-C5 -127°; C4-C5-C6-O7 -25°; C5-C6-O7-C8 -69°; C6-O7-C8-C9 170°; C5-C6-P10-C11 -76°,0.3
3,C2-C3-C4-C5 132°; C4-C5-C6-O7 -24°; C5-C6-O7-C8 -70°; C6-O7-C8-C9 173°; C5-C6-P10-C11 -177°,3.3
4,C2-C3-C4-C5 124°; C4-C5-C6-O7 140°; C5-C6-O7-C8 -154°; C6-O7-C8-C9 -3°; C5-C6-P10-C11 64°,3.5
5,C2-C3-C4-C5 135°; C4-C5-C6-O7 158°; C5-C6-O7-C8 -71°; C6-O7-C8-C9 177°; C5-C6-P10-C11 -168°,5.8

## FC(F)(F)c1nnc(Sc2nncs2)s1

conformer,shape,relative energy (kJ/mol)
1,F1-C2-C5-N6 56°; N7-C8-S9-C10 -180°; C8-S9-C10-N11 -2°,0.0
2,F1-C2-C5-N6 -155°; N7-C8-S9-C10 -177°; C8-S9-C10-N11 -3°,0.1
3,F1-C2-C5-N6 131°; N7-C8-S9-C10 178°; C8-S9-C10-N11 2°,0.4
4,F1-C2-C5-N6 177°; N7-C8-S9-C10 4°; C8-S9-C10-N11 177°,4.3
5,F1-C2-C5-N6 149°; N7-C8-S9-C10 -8°; C8-S9-C10-N11 -110°,8.6